**Conformers of C=CC/C=C\OCCc1ccccc1, calculated (isolated molecules, atoms numbered as in the SMILES, hydrogens last, ±0.1 kcal/mol)**

conformer: shape | relative energy (kcal/mol)
1: C1-C2-C3-C4 -6°; C2-C3-C4-C5 113°; C4-C5-O6-C7 -173°; C5-O6-C7-C8 96°; O6-C7-C8-C9 -66° | 0.00
2: C1-C2-C3-C4 118°; C2-C3-C4-C5 131°; C4-C5-O6-C7 -157°; C5-O6-C7-C8 72°; O6-C7-C8-C9 59° | 0.00
3: C1-C2-C3-C4 117°; C2-C3-C4-C5 114°; C4-C5-O6-C7 160°; C5-O6-C7-C8 -76°; O6-C7-C8-C9 -178° | 0.71
4: C1-C2-C3-C4 118°; C2-C3-C4-C5 113°; C4-C5-O6-C7 -169°; C5-O6-C7-C8 -178°; O6-C7-C8-C9 -178° | 0.77
5: C1-C2-C3-C4 8°; C2-C3-C4-C5 -114°; C4-C5-O6-C7 164°; C5-O6-C7-C8 178°; O6-C7-C8-C9 178° | 0.87